**Computed deprotonation enthalpies (gas phase, 298.15 K, from a machine-learned potential, ±0.6 kcal/mol)**

**CC(=O)Oc1ccc(C(C)(C)C)nn1**

| ion formed | atom | deprotonation enthalpy (kcal/mol) |
| --- | --- | --- |
| [CH2-]C(=O)Oc1ccc(C(C)(C)C)nn1 | C | 355.5 |

**CC(=O)Oc1ccc(C(C)=O)nn1**

| ion formed | atom | deprotonation enthalpy (kcal/mol) |
| --- | --- | --- |
| [CH2-]C(=O)Oc1ccc(C(C)=O)nn1 | C | 348.7 |
| [CH2-]C(=O)c1ccc(OC(C)=O)nn1 | C | 354.3 |

**CC(=O)Oc1ccc(C(C)C)nn1**

| ion formed | atom | deprotonation enthalpy (kcal/mol) |
| --- | --- | --- |
| [CH2-]C(=O)Oc1ccc(C(C)C)nn1 | C | 355.6 |

**CC(=O)Oc1ccc(C(N)=O)nn1**

| ion formed | atom | deprotonation enthalpy (kcal/mol) |
| --- | --- | --- |
| [CH2-]C(=O)Oc1ccc(C(N)=O)nn1 | C | 349.4 |
| CC(=O)Oc1ccc(C([NH-])=O)nn1 | N | 354.4 |

**CC(=O)Oc1ccc(C)nn1**

| ion formed | atom | deprotonation enthalpy (kcal/mol) |
| --- | --- | --- |
| [CH2-]C(=O)Oc1ccc(C)nn1 | C | 355.9 |

**CC(=O)Oc1ccc(CN)nn1**

| ion formed | atom | deprotonation enthalpy (kcal/mol) |
| --- | --- | --- |
| [CH2-]C(=O)Oc1ccc(CN)nn1 | C | 354.2 |
| CC(=O)Oc1ccc(C[NH-])nn1 | N | 378.9 |

**CC(=O)Oc1ccc(Cl)nn1**

| ion formed | atom | deprotonation enthalpy (kcal/mol) |
| --- | --- | --- |
| [CH2-]C(=O)Oc1ccc(Cl)nn1 | C | 350.1 |

**CC(=O)Oc1ccc(N(C)C)nn1**

| ion formed | atom | deprotonation enthalpy (kcal/mol) |
| --- | --- | --- |
| [CH2-]C(=O)Oc1ccc(N(C)C)nn1 | C | 358.3 |